Bonds broken and formed (calculated, gas phase, 298.15 K, bond dissociation enthalpies in kJ/mol, ±2 kJ/mol):

Cc1coc(N)n1 + CCl → Cc1coc(C)n1 + NCl
Broken: C-N in Cc1coc(N)n1 480.3, C-Cl in CCl 349.7
Formed: C-C in Cc1coc(C)n1 473.6, N-Cl in NCl 256.4
ΔH = 830.0 - 730.0 = 100.0 kJ/mol